# Electron affinities of radicals (calculated, isolated molecules, 298.15 K, from a machine-learned potential, ±1.9 kJ/mol)

| radical | anion | electron affinity (kJ/mol) |
| --- | --- | --- |
| [O]c1ccnc(Cl)n1 | [O-]c1ccnc(Cl)n1 | 372 |